**Isomers (computed, isolated molecules, 298.15 K)**

C14H10ClN3 (±0.8 kcal/mol)

isomer,ΔH relative to the lowest isomer listed (kcal/mol)
Clc1ccc2ccnc(Nc3ccccn3)c2c1,0.0
Clc1ccc(-c2cc(-c3ccncc3)[nH]n2)cc1,17.8

C6H9F3O2 (±0.2 kcal/mol)

isomer,ΔH relative to the lowest isomer listed (kcal/mol)
COC/C=C/[C@H](O)C(F)(F)F,0.0
COC/C=C\[C@H](O)C(F)(F)F,1.2